Calculated tautomeric equilibria (gas phase, 298.15 K, from a machine-learned potential, ±1.4 kJ/mol):

tautomer A   tautomer B   ΔH (A to B) (kJ/mol)  ΔG (A to B) (kJ/mol)  B at equilibrium (%)
O=C(CBr)OCO  OCOC(O)=CBr  112                   112                   <1